Reaction enthalpies from bond strengths (calculated, gas phase, 298.15 K, bond dissociation enthalpies in kJ/mol, ±2 kJ/mol)

CC(=O)CC(=S)[Si](C)(C)C + methane (C) -> CCC(=S)[Si](C)(C)C + acetaldehyde (CC=O): ΔH 41 kJ/mol
  broken: C-C in CC(=O)CC(=S)[Si](C)(C)C 266, C-H in methane (C) 438
  formed: C-C in CCC(=S)[Si](C)(C)C 290, C-H in acetaldehyde (CC=O) 373